**Bond dissociation enthalpies, calculated (isolated molecules, 298.15 K, machine-learned potential, ±0.02 eV)**

**CSC=NCS**

bond	radicals formed	bond dissociation enthalpy (eV)
C-S	[CH2]N=CSC + [SH]	2.668
C-N	CSC=[N] + [CH2]S	3.012
C-S	[CH3] + [S]C=NCS	3.035
C-S	C[S] + [CH]=NCS	3.397
C-H	CSC=N[CH]S + [H]	3.556
S-H	CSC=NC[S] + [H]	3.788
C-H	[CH2]SC=NCS + [H]	4.141
C-H	CS[C]=NCS + [H]	4.185

**CSCN=CC(N)=O**

bond	radicals formed	bond dissociation enthalpy (eV)
C-S	C[S] + [CH2]N=CC(N)=O	2.569
C-N	[CH2]SC + [N]=CC(N)=O	3.027
C-S	[CH3] + NC(=O)C=NC[S]	3.226
C-H	CS[CH]N=CC(N)=O + [H]	3.375
C-C	[CH]=NCSC + N[C]=O	3.874
C-H	[CH2]SCN=CC(N)=O + [H]	4.095
C-H	CSCN=[C]C(N)=O + [H]	4.407
C-N	CSCN=C[C]=O + [NH2]	4.514
N-H	CSCN=CC([NH])=O + [H]	5.050

**CSCN=CS(C)(=O)=O**

bond	radicals formed	bond dissociation enthalpy (eV)
C-S	C[S] + [CH2]N=CS(C)(=O)=O	2.685
C-S	[CH]=NCSC + C[S](=O)=O	2.936
C-N	[CH2]SC + CS(=O)(=O)C=[N]	2.993
C-S	CSCN=C[S](=O)=O + [CH3]	3.158
C-S	[CH3] + CS(=O)(=O)C=NC[S]	3.244
C-H	CS[CH]N=CS(C)(=O)=O + [H]	3.492
C-H	[CH2]SCN=CS(C)(=O)=O + [H]	4.110
C-H	CSCN=[C]S(C)(=O)=O + [H]	4.255
C-H	[CH2]S(=O)(=O)C=NCSC + [H]	4.571

**ClCC=NCCl**

bond	radicals formed	bond dissociation enthalpy (eV)
C-Cl	[Cl] + [CH2]C=NCCl	2.981
C-Cl	[CH2]N=CCCl + [Cl]	3.063
C-N	[N]=CCCl + [CH2]Cl	3.189
C-H	Cl[CH]C=NCCl + [H]	3.636
C-H	Cl[CH]N=CCCl + [H]	3.659
C-C	[CH2]Cl + [CH]=NCCl	3.836
C-H	ClC[C]=NCCl + [H]	4.336

**ClCN=CBr**

bond	radicals formed	bond dissociation enthalpy (eV)
C-Cl	[Cl] + [CH2]N=CBr	3.031
C-Br	[CH]=NCCl + [Br]	3.140
C-N	[CH2]Cl + [N]=CBr	3.244
C-H	Cl[CH]N=CBr + [H]	3.652
C-H	ClCN=[C]Br + [H]	4.318

**FC(F)(F)OCN=CS**

bond	radicals formed	bond dissociation enthalpy (eV)
C-N	[CH2]OC(F)(F)F + [N]=CS	3.408
C-S	[CH]=NCOC(F)(F)F + [SH]	3.448
C-H	FC(F)(F)O[CH]N=CS + [H]	3.647
C-O	[O]C(F)(F)F + [CH2]N=CS	3.795
S-H	FC(F)(F)OCN=C[S] + [H]	3.884
C-H	FC(F)(F)OCN=[C]S + [H]	4.230
C-O	F[C](F)F + [O]CN=CS	4.450
C-F	[F] + F[C](F)OCN=CS	5.565

**FCC=NCC(F)F**

bond	radicals formed	bond dissociation enthalpy (eV)
C-N	[N]=CCF + [CH2]C(F)F	3.373
C-C	[CH2]N=CCF + F[CH]F	3.600
C-H	F[CH]C=NCC(F)F + [H]	3.789
C-H	FCC=N[CH]C(F)F + [H]	3.852
C-C	[CH2]F + [CH]=NCC(F)F	3.940
C-H	FC[C]=NCC(F)F + [H]	4.281
C-F	[F] + [CH2]C=NCC(F)F	4.297
C-H	FCC=NC[C](F)F + [H]	4.460
C-F	F[CH]CN=CCF + [F]	5.259